# Calculated bond dissociation enthalpies (isolated molecules, 298.15 K, ±0.5 kcal/mol)

## CSc1cc(CN)on1

| bond | radicals formed | bond dissociation enthalpy (kcal/mol) |
| --- | --- | --- |
| C-S | methyl radical ([CH3]) + NCc1cc([S])no1 | 72.5 |
| C-S | C[S] + NCc1c[c]no1 | 91.6 |
| C-C | CSc1c[c]on1 + [CH2]N | 103.6 |
| C-N | [CH2]c1cc(SC)no1 + amino radical ([NH2]) | 73.2 |
| C-H | [CH2]Sc1cc(CN)on1 + hydrogen atom ([H]) | 95.9 |
| C-H | CSc1[c]c(CN)on1 + hydrogen atom ([H]) | 121.6 |
| C-H | CSc1cc([CH]N)on1 + hydrogen atom ([H]) | 81.1 |
| N-H | CSc1cc(C[NH])on1 + hydrogen atom ([H]) | 100.7 |

## CSc1cc([N+](=O)[O-])no1

| bond | radicals formed | bond dissociation enthalpy (kcal/mol) |
| --- | --- | --- |
| C-S | methyl radical ([CH3]) + O=[N+]([O-])c1cc([S])on1 | 68.2 |
| C-S | C[S] + O=[N+]([O-])c1c[c]on1 | 94.0 |
| C-H | [CH2]Sc1cc([N+](=O)[O-])no1 + hydrogen atom ([H]) | 96.3 |
| C-H | CSc1[c]c([N+](=O)[O-])no1 + hydrogen atom ([H]) | 123.7 |
| C-N | CSc1c[c]no1 + O=[N+][O-] | 68.5 |

## CSc1ccno1

| bond | radicals formed | bond dissociation enthalpy (kcal/mol) |
| --- | --- | --- |
| C-S | methyl radical ([CH3]) + [S]c1ccno1 | 66.1 |
| C-S | C[S] + [c]1ccno1 | 92.4 |
| C-H | [CH2]Sc1ccno1 + hydrogen atom ([H]) | 95.6 |
| C-H | CSc1[c]cno1 + hydrogen atom ([H]) | 122.0 |
| C-H | CSc1c[c]no1 + hydrogen atom ([H]) | 116.4 |

## C[Si](C)(C)c1ccno1

| bond | radicals formed | bond dissociation enthalpy (kcal/mol) |
| --- | --- | --- |
| C-Si | methyl radical ([CH3]) + C[Si](C)c1ccno1 | 92.3 |
| C-Si | C[Si](C)C + [c]1ccno1 | 112.7 |
| C-H | [CH2][Si](C)(C)c1ccno1 + hydrogen atom ([H]) | 101.5 |
| C-H | C[Si](C)(C)c1[c]cno1 + hydrogen atom ([H]) | 120.7 |
| C-H | C[Si](C)(C)c1c[c]no1 + hydrogen atom ([H]) | 116.7 |

## C[Si](C)(C)c1ccon1

| bond | radicals formed | bond dissociation enthalpy (kcal/mol) |
| --- | --- | --- |
| C-Si | methyl radical ([CH3]) + C[Si](C)c1ccon1 | 94.1 |
| C-Si | C[Si](C)C + [c]1ccon1 | 110.1 |
| C-H | [CH2][Si](C)(C)c1ccon1 + hydrogen atom ([H]) | 101.5 |
| C-H | C[Si](C)(C)c1[c]con1 + hydrogen atom ([H]) | 120.6 |
| C-H | C[Si](C)(C)c1c[c]on1 + hydrogen atom ([H]) | 117.9 |

## Cc1cc(-c2ccncc2)no1

| bond | radicals formed | bond dissociation enthalpy (kcal/mol) |
| --- | --- | --- |
| C-C | methyl radical ([CH3]) + [c]1cc(-c2ccncc2)no1 | 113.2 |
| C-C | Cc1c[c]no1 + [c]1ccncc1 | 122.1 |
| C-H | [CH2]c1cc(-c2ccncc2)no1 + hydrogen atom ([H]) | 90.2 |
| C-H | Cc1[c]c(-c2ccncc2)no1 + hydrogen atom ([H]) | 120.9 |
| C-H | Cc1cc(-c2[c]cncc2)no1 + hydrogen atom ([H]) | 113.0 |
| C-H | Cc1cc(-c2c[c]ncc2)no1 + hydrogen atom ([H]) | 107.4 |